## Heats of reaction, computed (isolated molecules, 298.15 K, ±0.03 eV)

| reaction | type | reaction enthalpy (eV) | ΔG (eV) |
| --- | --- | --- | --- |
| C[Si](CCl)(COC(F)(F)F)N1CCOCCC1C(=O)O + ClCl = C[Si](CCl)(COC(F)(F)F)N1C(Cl)COCCC1C(=O)O + Cl | chlorination of a saturated carbon | -1.267 | -1.212 |
| C[Si](CCl)(COC(F)(F)F)N1CCOCCC1C(=O)O + ClCl = C[Si](CCl)(C(Cl)OC(F)(F)F)N1CCOCCC1C(=O)O + Cl | chlorination of a saturated carbon | -1.273 | -1.198 |
| C[Si](CCl)(COC(F)(F)F)N1CCOCCC1C(=O)O + CN = CNC(=O)C1CCOCCN1[Si](C)(CCl)COC(F)(F)F + O | condensation of the acid with methylamine | -0.334 | -0.286 |
| C[Si](CCl)(COC(F)(F)F)N1CCOCCC1C(=O)O = C[Si](CCl)(COC(F)(F)F)N1CCCOCC1 + O=C=O | loss of carbon dioxide | -0.177 | -0.661 |
| Cc1[nH]c2c(C(F)(F)Cl)ncc(C)c2c1B(O)O + O = Cc1[nH]c2c(C(O)(F)F)ncc(C)c2c1B(O)O + Cl | exchange of chlorine for hydroxyl | -0.655 | -0.625 |
| Cc1[nH]c2c(C(F)(F)Cl)ncc(C)c2c1B(O)O + O[N+](=O)[O-] = Cc1[nH]c2c(C(F)(F)Cl)nc([N+](=O)[O-])c(C)c2c1B(O)O + O | nitration of the aromatic ring with nitric acid | -1.085 | -1.029 |
| Cc1[nH]c2c(C(F)(F)Cl)ncc(C)c2c1B(O)O + C = Cc1[nH]c2c(C)ncc(C)c2c1B(O)O + FC(F)Cl | exchange of groups with methane | 0.286 | 0.145 |
| Cc1[nH]c2c(C(F)(F)Cl)ncc(C)c2c1B(O)O + ClCl = Cc1[nH]c2c(C(F)(F)Cl)nc(Cl)c(C)c2c1B(O)O + Cl | chlorination of the aromatic ring | -1.182 | -1.170 |
| Cc1[nH]ccc1P(C)C + ClCl = Cc1[nH]c(Cl)cc1P(C)C + Cl | chlorination of the aromatic ring | -1.190 | -1.174 |
| Cc1[nH]ccc1P(C)C + O[N+](=O)[O-] = Cc1[nH]cc([N+](=O)[O-])c1P(C)C + O | nitration of the aromatic ring with nitric acid | -1.285 | -1.207 |
| Cc1[nH]ccc1P(C)C + ClCl = CP(C)c1cc[nH]c1CCl + Cl | chlorination of a saturated carbon | -1.210 | -1.180 |
| Cc1[nH]ccc1P(C)C + ClCl = Cc1[nH]cc(Cl)c1P(C)C + Cl | chlorination of the aromatic ring | -1.195 | -1.173 |
| Cc1[nH]cnc1O + ClCl = Cc1[nH]c(Cl)nc1O + Cl | chlorination of the aromatic ring | -1.181 | -1.165 |
| Cc1[nH]cnc1O + O[N+](=O)[O-] = Cc1[nH]c([N+](=O)[O-])nc1O + O | nitration of the aromatic ring with nitric acid | -1.207 | -1.150 |
| Cc1[nH]nc(F)c1CN + ClCl = NCc1c(F)n[nH]c1CCl + Cl | chlorination of a saturated carbon | -1.150 | -1.101 |
| Cc1[nH]nc(F)c1CN + ClCl = Cc1[nH]nc(F)c1C(N)Cl + Cl | chlorination of a saturated carbon | -1.475 | -1.431 |
| Cc1[nH]ncc1C=NO + C = C=NO + Cc1cn[nH]c1C | exchange of groups with methane | 0.435 | 0.317 |
| Cc1[nH]ncc1C=NO + ClCl = Cc1[nH]nc(Cl)c1C=NO + Cl | chlorination of the aromatic ring | -1.220 | -1.194 |
| Cc1[nH]ncc1C=NO + [H][H] = Cc1[nH]ncc1CNO | hydrogenation of the C=N bond | -0.474 | -0.124 |
| Cc1[nH]ncc1C=NO + O[N+](=O)[O-] = Cc1[nH]nc([N+](=O)[O-])c1C=NO + O | nitration of the aromatic ring with nitric acid | -1.112 | -1.044 |